# Calculated conformers (gas phase, atoms numbered as in the SMILES, hydrogens last, from a machine-learned potential, ±0.1 kcal/mol)

## C=C(/C=C\C#CC)C(C)C

conformer: shape, relative energy (kcal/mol)
- 1: C1-C2-C3-C4 -173°; C1-C2-C8-C9 18°, 0.00
- 2: C1-C2-C3-C4 35°; C1-C2-C8-C9 -115°, 1.19
- 3: C1-C2-C3-C4 -33°; C1-C2-C8-C9 124°, 1.32
- 4: C1-C2-C3-C4 -21°; C1-C2-C8-C9 20°, 1.71

## C=C(/C=C/C#CC)CC#N

- 1: C1-C2-C3-C4 180°; C1-C2-C8-C9 0°, 0.00
- 2: C1-C2-C3-C4 -180°; C1-C2-C8-C9 -113°, 0.93
- 3: C1-C2-C3-C4 35°; C1-C2-C8-C9 1°, 2.83
- 4: C1-C2-C3-C4 -32°; C1-C2-C8-C9 122°, 3.69

19
C=C(/C=C/C#CC)CC#N conformer 1, 0.00 kcal/mol
C 1.629 0.415 2.468
C 1.396 0.110 1.184
C 0.044 0.160 0.646
C -0.295 -0.122 -0.627
C -1.631 -0.058 -1.108
C -2.758 -0.011 -1.545
C -4.120 0.050 -2.063
C 2.498 -0.296 0.234
C 3.820 -0.325 0.853
N 4.864 -0.347 1.348
H 2.623 0.386 2.891
H 0.811 0.700 3.115
H -0.735 0.450 1.339
H 0.461 -0.415 -1.346
H -4.815 0.353 -1.283
H -4.432 -0.923 -2.439
H -4.188 0.766 -2.879
H 2.292 -1.287 -0.175
H 2.534 0.392 -0.613

19
C=C(/C=C/C#CC)CC#N conformer 2, 0.93 kcal/mol
C 0.145 -1.953 -2.485
C -0.015 -0.784 -1.848
C -0.001 -0.719 -0.395
C -0.155 0.405 0.331
C -0.156 0.415 1.752
C -0.171 0.456 2.961
C -0.192 0.501 4.418
C -0.242 0.482 -2.640
C 0.871 1.429 -2.532
N 1.747 2.178 -2.451
H 0.293 -2.869 -1.931
H 0.132 -2.015 -3.564
H 0.143 -1.659 0.124
H -0.279 1.364 -0.155
H -0.046 -0.492 4.837
H 0.598 1.150 4.793
H -1.145 0.886 4.775
H -0.378 0.236 -3.692
H -1.148 0.987 -2.300

19
C=C(/C=C/C#CC)CC#N conformer 3, 2.83 kcal/mol
C -2.358 0.048 -1.204
C -1.288 0.795 -0.915
C -0.224 0.361 -0.002
C 0.196 -0.910 0.114
C 1.214 -1.323 1.017
C 2.078 -1.711 1.768
C 3.120 -2.173 2.678
C -1.072 2.178 -1.490
C -2.145 2.625 -2.374
N -3.001 2.963 -3.072
H -2.500 -0.912 -0.731
H -3.113 0.388 -1.898
H 0.263 1.126 0.592
H -0.244 -1.675 -0.516
H 2.688 -2.747 3.496
H 3.831 -2.810 2.155
H 3.663 -1.331 3.103
H -0.975 2.900 -0.677
H -0.133 2.207 -2.046

19
C=C(/C=C/C#CC)CC#N conformer 4, 3.69 kcal/mol
C -1.222 -2.050 -1.552
C -0.441 -1.831 -0.489
C -0.239 -0.511 0.114
C -0.246 0.640 -0.580
C -0.086 1.919 0.021
C 0.044 3.020 0.504
C 0.201 4.342 1.098
C 0.260 -2.985 0.193
C 1.715 -2.810 0.227
N 2.862 -2.666 0.251
H -1.788 -1.248 -2.004
H -1.319 -3.037 -1.981
H -0.050 -0.475 1.181
H -0.367 0.613 -1.656
H -0.061 4.323 2.154
H 1.231 4.683 1.008
H -0.440 5.066 0.598
H -0.087 -3.072 1.225
H 0.033 -3.922 -0.311

## C=C(/C=C\C#CC)CC(C)=O

- 1: C1-C2-C3-C4 -175°; C1-C2-C8-C9 105°; C2-C8-C9-C10 -13°, 0.00
- 2: C1-C2-C3-C4 -176°; C1-C2-C8-C9 107°; C2-C8-C9-C10 -13°, 0.36
- 3: C1-C2-C3-C4 -177°; C1-C2-C8-C9 -108°; C2-C8-C9-C10 -174°, 1.51
- 4: C1-C2-C3-C4 176°; C1-C2-C8-C9 83°; C2-C8-C9-C10 59°, 2.41
- 5: C1-C2-C3-C4 -173°; C1-C2-C8-C9 -15°; C2-C8-C9-C10 -81°, 3.04

## C=C(/C=C/C#CC)CCO

- 1: C1-C2-C3-C4 -179°; C1-C2-C8-C9 -97°; C2-C8-C9-O10 63°; C8-C9-O10-H22 -54°, 0.00
- 2: C1-C2-C3-C4 -177°; C1-C2-C8-C9 -11°; C2-C8-C9-O10 -68°; C8-C9-O10-H22 51°, 1.19
- 3: C1-C2-C3-C4 -177°; C1-C2-C8-C9 -101°; C2-C8-C9-O10 -177°; C8-C9-O10-H22 180°, 1.37
- 4: C1-C2-C3-C4 177°; C1-C2-C8-C9 101°; C2-C8-C9-O10 176°; C8-C9-O10-H22 64°, 1.47
- 5: C1-C2-C3-C4 -178°; C1-C2-C8-C9 -100°; C2-C8-C9-O10 178°; C8-C9-O10-H22 66°, 1.65

## C=C(/C=C\C#CC)CCO

- 1: C1-C2-C3-C4 -178°; C1-C2-C8-C9 -104°; C2-C8-C9-O10 -168°; C8-C9-O10-H22 66°, 0.00
- 2: C1-C2-C3-C4 62°; C1-C2-C8-C9 -109°; C2-C8-C9-O10 59°; C8-C9-O10-H22 -64°, 0.54
- 3: C1-C2-C3-C4 -175°; C1-C2-C8-C9 -104°; C2-C8-C9-O10 66°; C8-C9-O10-H22 62°, 1.34
- 4: C1-C2-C3-C4 180°; C1-C2-C8-C9 0°; C2-C8-C9-O10 -179°; C8-C9-O10-H22 -179°, 1.67
- 5: C1-C2-C3-C4 -176°; C1-C2-C8-C9 -7°; C2-C8-C9-O10 71°; C8-C9-O10-H22 175°, 2.29

## C=C(/C=C/C#CC)N(C)C

- 1: C1-C2-C3-C4 158°; C1-C2-N8-C9 -10°, 0.00
- 2: C1-C2-C3-C4 158°; C1-C2-N8-C9 -10°, 0.01
- 3: C1-C2-C3-C4 50°; C1-C2-N8-C9 11°, 2.73